Calculated bond lengths and angles (isolated molecules, atoms numbered as in the SMILES, hydrogens last)

O=C(CCC#COC(F)(F)F)Nc1ccccc1

bond: length (Å)
O1=C2: 1.217
C2-C3: 1.517
C3-C4: 1.534
C4-C5: 1.463
C5#C6: 1.200
C6-O7: 1.324
O7-C8: 1.373
C8-F9: 1.312
C8-F10: 1.328
C8-F11: 1.319
C2-N12: 1.365
N12-C13: 1.407
C13:C14: 1.397
C14:C15: 1.386
C15:C16: 1.391
C16:C17: 1.389
C17:C18: 1.392
C18:C13: 1.394

angle: value (degrees)
O1-C2-C3: 120.8
O1-C2-N12: 124.6
C3-C2-N12: 114.5
C2-C3-C4: 109.6
C3-C4-C5: 110.7
C4-C5-C6: 175.1
C5-C6-O7: 177.7
C6-O7-C8: 114.3
O7-C8-F9: 106.7
O7-C8-F10: 111.2
O7-C8-F11: 111.8
F9-C8-F10: 109.2
F9-C8-F11: 109.7
F10-C8-F11: 108.1

COc1ccc(OCc2cncc(/C=N/O)n2)cn1

bond: length (Å)
C1-O2: 1.424
O2-C3: 1.348
C3:C4: 1.406
C4:C5: 1.372
C5:C6: 1.401
C6-O7: 1.368
O7-C8: 1.413
C8-C9: 1.507
C9:C10: 1.391
C10:N11: 1.336
N11:C12: 1.329
C12:C13: 1.399
C13-C14: 1.464
C14=N15: 1.277
N15-O16: 1.390
C13:N17: 1.336
C6:C18: 1.381
C18:N19: 1.350
N19:C3: 1.313
N17:C9: 1.333

angle: value (degrees)
C1-O2-C3: 115.8
O2-C3-C4: 116.4
O2-C3-N19: 120.0
C4-C3-N19: 123.6
C3-C4-C5: 117.9
C4-C5-C6: 119.2
C5-C6-O7: 115.9
C5-C6-C18: 118.5
O7-C6-C18: 125.6
C6-O7-C8: 116.7
O7-C8-C9: 113.0
C8-C9-C10: 122.2
C8-C9-N17: 116.2
C10-C9-N17: 121.6

COc1ccc(OCc2cncc(/C=N\O)n2)cn1

bond: length (Å)
C1-O2: 1.424
O2-C3: 1.348
C3:C4: 1.406
C4:C5: 1.372
C5:C6: 1.401
C6-O7: 1.369
O7-C8: 1.413
C8-C9: 1.507
C9:C10: 1.395
C10:N11: 1.329
N11:C12: 1.335
C12:C13: 1.400
C13-C14: 1.470
C14=N15: 1.280
N15-O16: 1.394
C13:N17: 1.344
C6:C18: 1.381
C18:N19: 1.350
N19:C3: 1.313
N17:C9: 1.326

angle: value (degrees)
C1-O2-C3: 115.9
O2-C3-C4: 116.4
O2-C3-N19: 120.0
C4-C3-N19: 123.6
C3-C4-C5: 117.9
C4-C5-C6: 119.2
C5-C6-O7: 115.9
C5-C6-C18: 118.5
O7-C6-C18: 125.6
C6-O7-C8: 116.6
O7-C8-C9: 112.9
C8-C9-C10: 122.1
C8-C9-N17: 116.5
C10-C9-N17: 121.4

C[S@](=O)[C@H](Cc1ccccc1)C(=O)O

bond: length (Å)
C1-S2: 1.794
S2=O3: 1.502
S2-C4: 1.820
C4-C5: 1.538
C5-C6: 1.504
C6:C7: 1.394
C7:C8: 1.391
C8:C9: 1.390
C9:C10: 1.391
C10:C11: 1.389
C4-C12: 1.524
C12=O13: 1.201
C12-O14: 1.333
C11:C6: 1.395

angle: value (degrees)
C1-S2-O3: 106.7
C1-S2-C4: 97.7
O3-S2-C4: 104.4
S2-C4-C5: 108.5
S2-C4-C12: 112.2
C5-C4-C12: 110.1
C4-C5-C6: 112.6
C5-C6-C7: 120.6
C5-C6-C11: 120.4
C7-C6-C11: 119.0
C6-C7-C8: 120.5
C7-C8-C9: 120.1
C8-C9-C10: 119.8
C9-C10-C11: 120.0

C#Cc1cc(C(=O)O)[nH]n1

bond: length (Å)
C1#C2: 1.205
C2-C3: 1.423
C3:C4: 1.409
C4:C5: 1.378
C5-C6: 1.462
C6=O7: 1.206
C6-O8: 1.341
C5:N9: 1.353
N9:N10: 1.328
N10:C3: 1.343

angle: value (degrees)
C1-C2-C3: 178.3
C2-C3-C4: 127.6
C2-C3-N10: 121.0
C4-C3-N10: 111.4
C3-C4-C5: 104.2
C4-C5-C6: 134.0
C4-C5-N9: 106.6
C6-C5-N9: 119.4
C5-C6-O7: 123.5
C5-C6-O8: 112.6
O7-C6-O8: 124.0
C5-N9-N10: 113.3
N9-N10-C3: 104.5

C#CCCOC(=O)/C=C/c1ccc([N+](=O)[O-])cc1

bond: length (Å)
C1#C2: 1.205
C2-C3: 1.460
C3-C4: 1.523
C4-O5: 1.435
O5-C6: 1.346
C6=O7: 1.206
C6-C8: 1.477
C8=C9: 1.339
C9-C10: 1.463
C10:C11: 1.401
C11:C12: 1.384
C12:C13: 1.389
C13-N14: 1.468
N14=O15: 1.222
N14-O16: 1.222
C13:C17: 1.384
C17:C18: 1.388
C18:C10: 1.398

angle: value (degrees)
C1-C2-C3: 177.9
C2-C3-C4: 110.5
C3-C4-O5: 110.5
C4-O5-C6: 115.4
O5-C6-O7: 123.9
O5-C6-C8: 110.5
O7-C6-C8: 125.5
C6-C8-C9: 119.5
C8-C9-C10: 126.4
C9-C10-C11: 122.8
C9-C10-C18: 118.4
C11-C10-C18: 118.8
C10-C11-C12: 120.8
C11-C12-C13: 118.6